Calculated conformers of CN[C@H]1[C@@H](C)[C@H](C#CC2CCCCCC2)CN[C@H]1S (gas phase, atoms numbered as in the SMILES, hydrogens last, machine-learned potential, ±0.4 kJ/mol)

| conformer | shape | relative energy (kJ/mol) |
| --- | --- | --- |
| 1 | C1-N2-C3-C4 103°; N17-C18-S19-H47 -48°; N2 on C3 axial; C5 on C4 equatorial; C7 on C6 equatorial; S19 on C18 equatorial | 0.0 |
| 2 | C1-N2-C3-C4 100°; N17-C18-S19-H47 164°; N2 on C3 axial; C5 on C4 equatorial; C7 on C6 equatorial; S19 on C18 equatorial | 3.8 |
| 3 | C1-N2-C3-C4 -60°; N17-C18-S19-H47 112°; N2 on C3 axial; C5 on C4 equatorial; C7 on C6 equatorial; S19 on C18 equatorial | 7.3 |
| 4 | C1-N2-C3-C4 60°; N17-C18-S19-H47 -157° | 13.3 |
| 5 | C1-N2-C3-C4 164°; N17-C18-S19-H47 50° | 14.4 |